# Tautomeric equilibria, computed (gas phase, 298.15 K, machine-learned potential, ±1.9 kJ/mol)

tautomer A: tautomer B, ΔH (A to B) (kJ/mol), ΔG (A to B) (kJ/mol)
- C#CCN(C)C(=O)CCCl: C#CCN(C)C(O)=CCCl, 84.0, 87.8